# Reaction energies (calculated, isolated molecules, 298.15 K, ±3 kJ/mol)

reaction: type; ΔH (kJ/mol)
- NC(=O)c1nc(Cl)c([N+](=O)[O-])c(Cl)n1 + water (O) ⇌ NC(=O)c1nc(Cl)cc(Cl)n1 + nitric acid (O[N+](=O)[O-]): reverse of the nitration of the aromatic ring with nitric acid; 69
- NC(=O)c1nc(Cl)c(Cl)c(Cl)n1 + hydrogen chloride (Cl) ⇌ NC(=O)c1nc(Cl)cc(Cl)n1 + chlorine (ClCl): reverse of the chlorination of the aromatic ring; 101
- CC1CC1C(F)(F)F + toluene (Cc1ccccc1) ⇌ FC(F)(F)C1CC1Cc1ccccc1 + methane (C): reverse of the exchange of groups with methane; -13
- CC1CC1Cc1ccccc1 + fluoroform (FC(F)F) ⇌ FC(F)(F)C1CC1Cc1ccccc1 + methane (C): reverse of the exchange of groups with methane; -41
- ClCc1c[nH]c(Cl)n1 + hydrogen chloride (Cl) ⇌ Cc1c[nH]c(Cl)n1 + chlorine (ClCl): reverse of the chlorination of a saturated carbon; 110